Bond strengths, calculated (gas phase, 298.15 K, machine-learned potential, ±0.6 kcal/mol)

**Cc1ccc2nc([N+](=O)[O-])[nH]c2c1**

| bond | radicals formed | bond dissociation enthalpy (kcal/mol) |
| --- | --- | --- |
| C-C | [CH3] + O=[N+]([O-])c1nc2cc[c]cc2[nH]1 | 104.0 |
| C-H | [CH2]c1ccc2nc([N+](=O)[O-])[nH]c2c1 + [H] | 89.0 |
| C-H | Cc1[c]cc2nc([N+](=O)[O-])[nH]c2c1 + [H] | 113.2 |
| C-H | Cc1c[c]c2nc([N+](=O)[O-])[nH]c2c1 + [H] | 115.1 |
| N-H | Cc1ccc2c(c1)[N]C([N+](=O)[O-])=N2 + [H] | 101.6 |
| C-H | Cc1[c]c2[nH]c([N+](=O)[O-])nc2cc1 + [H] | 114.2 |
| C-N | Cc1ccc2n[c][nH]c2c1 + O=[N+][O-] | 72.3 |

**Cc1nc2ccc(-c3ccccc3)cc2[nH]1**

| bond | radicals formed | bond dissociation enthalpy (kcal/mol) |
| --- | --- | --- |
| C-C | [CH3] + [c]1nc2ccc(-c3ccccc3)cc2[nH]1 | 109.9 |
| C-C | Cc1nc2cc[c]cc2[nH]1 + [c]1ccccc1 | 118.3 |
| C-H | [CH2]c1nc2ccc(-c3ccccc3)cc2[nH]1 + [H] | 90.2 |
| C-H | Cc1nc2[c]cc(-c3ccccc3)cc2[nH]1 + [H] | 114.4 |
| C-H | Cc1nc2c[c]c(-c3ccccc3)cc2[nH]1 + [H] | 112.8 |
| C-H | Cc1nc2ccc(-c3[c]cccc3)cc2[nH]1 + [H] | 112.5 |
| C-H | Cc1nc2ccc(-c3c[c]ccc3)cc2[nH]1 + [H] | 112.4 |
| C-H | Cc1nc2ccc(-c3cc[c]cc3)cc2[nH]1 + [H] | 112.9 |
| C-H | Cc1nc2ccc(-c3ccccc3)[c]c2[nH]1 + [H] | 113.3 |
| N-H | CC1=Nc2ccc(-c3ccccc3)cc2[N]1 + [H] | 98.6 |

**Cc1nc2ccc(C#N)cc2[nH]1**

| bond | radicals formed | bond dissociation enthalpy (kcal/mol) |
| --- | --- | --- |
| C-C | [CH3] + N#Cc1ccc2n[c][nH]c2c1 | 110.9 |
| C-C | Cc1nc2cc[c]cc2[nH]1 + [C]#N | 135.1 |
| C-H | [CH2]c1nc2ccc(C#N)cc2[nH]1 + [H] | 91.1 |
| C-H | Cc1nc2[c]cc(C#N)cc2[nH]1 + [H] | 115.1 |
| C-H | Cc1nc2c[c]c(C#N)cc2[nH]1 + [H] | 114.8 |
| C-H | Cc1nc2ccc(C#N)[c]c2[nH]1 + [H] | 115.1 |
| N-H | CC1=Nc2ccc(C#N)cc2[N]1 + [H] | 101.2 |

**Cc1nc2ccc(C(C)C)cc2[nH]1**

| bond | radicals formed | bond dissociation enthalpy (kcal/mol) |
| --- | --- | --- |
| C-C | [CH3] + CC(C)c1ccc2n[c][nH]c2c1 | 109.7 |
| C-C | Cc1nc2cc[c]cc2[nH]1 + C[CH]C | 100.8 |
| C-C | C[CH]c1ccc2nc(C)[nH]c2c1 + [CH3] | 75.9 |
| C-H | [CH2]c1nc2ccc(C(C)C)cc2[nH]1 + [H] | 90.2 |
| C-H | Cc1nc2[c]cc(C(C)C)cc2[nH]1 + [H] | 114.1 |
| C-H | Cc1nc2c[c]c(C(C)C)cc2[nH]1 + [H] | 112.3 |
| C-H | C[C](C)c1ccc2nc(C)[nH]c2c1 + [H] | 86.6 |
| C-H | [CH2]C(C)c1ccc2nc(C)[nH]c2c1 + [H] | 101.4 |
| C-H | Cc1nc2ccc(C(C)C)[c]c2[nH]1 + [H] | 112.9 |
| N-H | CC1=Nc2ccc(C(C)C)cc2[N]1 + [H] | 97.9 |